# Conformers (computed, isolated molecules, atoms numbered as in the SMILES, hydrogens last, ±0.4 kJ/mol)

## CC1(N)OCCO1

conformer	shape	relative energy (kJ/mol)
1	C1-C2-N3-H11 -58°	0.00
2	C1-C2-N3-H11 58°	3.71

## NCCC[C@H](Cl)[C@H]1CO1

conformer	shape	relative energy (kJ/mol)
1	H10-N1-C2-C3 -172°; N1-C2-C3-C4 -62°; C2-C3-C4-C5 75°; C3-C4-C5-Cl6 178°; C4-C5-C7-C8 -153°	0.00
2	H10-N1-C2-C3 59°; N1-C2-C3-C4 69°; C2-C3-C4-C5 -68°; C3-C4-C5-Cl6 -61°; C4-C5-C7-C8 -146°	2.36
3	H10-N1-C2-C3 69°; N1-C2-C3-C4 62°; C2-C3-C4-C5 179°; C3-C4-C5-Cl6 -66°; C4-C5-C7-C8 -148°	3.00
4	H10-N1-C2-C3 70°; N1-C2-C3-C4 65°; C2-C3-C4-C5 -179°; C3-C4-C5-Cl6 -175°; C4-C5-C7-C8 -153°	4.20
5	H10-N1-C2-C3 -58°; N1-C2-C3-C4 -180°; C2-C3-C4-C5 178°; C3-C4-C5-Cl6 -177°; C4-C5-C7-C8 -154°	5.11